**Bonds broken and formed, calculated (isolated molecules, 298.15 K, bond dissociation enthalpies in kcal/mol, machine-learned potential, ±0.5 kcal/mol)**

CSc1ccc(C(C)(C)C)nn1 + chloromethane (CCl) → CSc1ccc(C)nn1 + CC(C)(C)Cl; broken C-C in CSc1ccc(C(C)(C)C)nn1 97.6, C-Cl in chloromethane (CCl) 83.6; formed C-C in CSc1ccc(C)nn1 101.8, C-Cl in CC(C)(C)Cl 85.4; ΔH 181.2 - 187.2 = -6.0 kcal/mol

CSc1ccc(C(N)=O)nn1 + hydrogen ([H][H]) → ammonia (N) + CSc1ccc(C=O)nn1; broken N-C in CSc1ccc(C(N)=O)nn1 105.6, H-H in hydrogen ([H][H]) 104.1; formed N-H in ammonia (N) 107.2, C-H in CSc1ccc(C=O)nn1 93.9; ΔH 209.7 - 201.1 = 8.6 kcal/mol

CSc1ccc(C=O)nn1 + hydrogen bromide (Br) → O=Cc1ccc(Br)nn1 + methanethiol (CS); broken C-S in CSc1ccc(C=O)nn1 87.2, Br-H in hydrogen bromide (Br) 87.2; formed C-Br in O=Cc1ccc(Br)nn1 77.7, S-H in methanethiol (CS) 86.1; ΔH 174.4 - 163.8 = 10.6 kcal/mol